# Computed vibrations of N[C@H]1C=C[C@@H](Br)C=C1, C6H8BrN (gas phase, harmonic)

Vibrational wavenumbers, cm⁻¹: 42, 176, 192, 275, 292, 317, 484, 484, 540, 574, 694, 755, 795, 848, 894, 917, 969, 997, 1003, 1029, 1095, 1130, 1167, 1185, 1189, 1220, 1357, 1374, 1400, 1423, 1450, 1656, 1679, 1723, 3019, 3105, 3156, 3176, 3188, 3195, 3486, 3576
Zero-point energy: 3.548 eV
Entropy at 298.15 K (vibrations below 60 cm^-1 counted as 60): 371.7 J/(mol K)
Rotational constants (GHz): 3.058, 0.761, 0.735